A relaxed molecule, computed positions (Å). Atoms in no particular order

atom	x (Å)	y (Å)	z (Å)
C1	0.670	-0.005	0.055
C2	2.386	0.595	1.822
C3	-0.662	-0.602	-0.339
H4	-0.933	-0.376	2.217
H5	1.298	-0.717	-2.553
C6	1.241	0.318	-2.208
H7	2.517	0.654	2.901
H8	1.983	0.892	-2.755
H9	-0.576	-1.090	-1.309
H10	-3.534	-1.072	-0.379
C11	0.997	0.137	1.491
H12	0.249	0.709	-2.445
H13	-4.122	0.374	-1.215
H14	3.126	-0.085	1.404
H15	0.335	0.042	3.487
C16	0.083	-0.091	2.444
N17	1.543	0.399	-0.788
H18	-0.987	-1.340	0.391
H19	-3.017	-0.732	-2.050
S20	-1.909	0.708	-0.465
H21	2.578	1.570	1.380
C22	-3.270	-0.291	-1.088

Bonds of each atom but hydrogen, with their lengths:
C1: C3 1.512, C11 1.480, N17 1.279
C2: H7 1.089, C11 1.500, H14 1.088, H21 1.088
C3: C1 1.512, H9 1.089, H18 1.088, S20 1.813
C6: H5 1.092, H8 1.086, H12 1.092, N17 1.454
C11: C1 1.480, C2 1.500, C16 1.340
C16: H4 1.079, C11 1.340, H15 1.081
N17: C1 1.279, C6 1.454
S20: C3 1.813, C22 1.800
C22: H10 1.087, H13 1.088, H19 1.088, S20 1.800

Double bonds: C1=N17, C11=C16

SMILES: C=C(C)/C(CSC)=N/C

Atoms in the order of the SMILES: C16, C11, C2, C1, C3, S20, C22, N17, C6